Geometry and vibrations, calculated (isolated molecules, Å, at the energy minimum)

**CN[C@H]1CC[C@@H]2[C@H](C#N)C[C@@H](C)[C@]2(C(F)(F)F)C1, C13H19F3N2**

37
CN[C@H]1CC[C@@H]2[C@H](C#N)C[C@@H](C)[C@]2(C(F)(F)F)C1 C13H19F3N2
C 3.024 -1.810 1.796
N 2.441 -0.507 2.081
C 1.146 -0.290 1.452
C 0.474 0.926 2.060
C -0.881 1.160 1.413
C -0.761 1.428 -0.088
C -2.140 1.354 -0.788
C -3.234 1.859 0.039
N -4.101 2.248 0.698
C -2.323 -0.135 -1.183
C -0.960 -0.817 -0.954
C -0.653 -1.904 -1.974
C 0.066 0.333 -0.804
C 0.538 0.850 -2.163
F -0.466 1.042 -3.037
F 1.174 2.025 -2.054
F 1.394 0.006 -2.754
C 1.341 -0.070 -0.044
H 3.904 -1.952 2.420
H 3.350 -1.856 0.759
H 2.332 -2.643 1.973
H 2.327 -0.410 3.082
H 0.488 -1.162 1.607
H 0.353 0.785 3.137
H 1.123 1.794 1.916
H -1.388 2.005 1.877
H -1.521 0.290 1.587
H -0.307 2.410 -0.226
H -2.120 1.966 -1.687
H -3.102 -0.608 -0.588
H -2.621 -0.205 -2.228
H -0.989 -1.294 0.026
H 0.320 -2.360 -1.796
H -1.406 -2.689 -1.905
H -0.666 -1.518 -2.992
H 2.093 0.715 -0.149
H 1.752 -0.965 -0.509

Frequencies (harmonic, cm-1): 53, 67, 86, 102, 113, 122, 144, 169, 196, 219, 233, 258, 273, 285, 294, 313, 318, 346, 391, 402, 424, 456, 482, 497, 515, 552, 561, 602, 631, 692, 700, 741, 790, 822, 830, 869, 903, 923, 945, 959, 981, 1010, 1024, 1041, 1059, 1091, 1095, 1112, 1124, 1139, 1141, 1154, 1170, 1183, 1199, 1205, 1206, 1232, 1241, 1260, 1282, 1294, 1310, 1315, 1335, 1344, 1348, 1361, 1366, 1381, 1390, 1397, 1412, 1420, 1427, 1462, 1488, 1496, 1499, 1504, 1506, 1508, 1510, 1516, 1528, 2289, 2917, 2968, 3027, 3030, 3044, 3049, 3062, 3073, 3075, 3078, 3086, 3097, 3102, 3103, 3116, 3124, 3130, 3132, 3525
Zero-point energy: 196.4 kcal/mol
Entropy at 298.15 K (vibrations below 60 cm^-1 counted as 60): 545.0 J/(mol K)
Rotational constants (GHz): 0.514, 0.379, 0.284

**C=C[C@H](N)OC(=O)COC(F)(F)F, C6H8F3NO3**

21
C=C[C@H](N)OC(=O)COC(F)(F)F C6H8F3NO3
C 3.264 0.715 2.076
C 1.939 0.662 1.972
C 1.208 -0.348 1.144
N 2.024 -0.977 0.179
O 0.078 0.418 0.564
C -0.887 -0.332 0.030
O -0.895 -1.532 -0.023
C -1.994 0.571 -0.480
O -3.007 -0.168 -1.141
C -2.865 -0.259 -2.471
F -3.763 -1.105 -2.929
F -3.051 0.922 -3.077
F -1.649 -0.678 -2.834
H 3.894 0.012 1.551
H 3.737 1.457 2.702
H 1.310 1.355 2.513
H 0.746 -1.114 1.765
H 1.514 -1.684 -0.330
H 2.438 -0.312 -0.458
H -2.466 1.056 0.371
H -1.573 1.344 -1.121

Frequencies (harmonic, cm-1): 24, 44, 52, 85, 102, 105, 169, 238, 268, 285, 304, 372, 422, 446, 464, 510, 572, 590, 621, 636, 680, 686, 740, 809, 866, 881, 914, 966, 971, 1021, 1046, 1063, 1138, 1163, 1192, 1228, 1251, 1277, 1322, 1324, 1343, 1365, 1424, 1435, 1469, 1491, 1658, 1702, 1813, 3088, 3094, 3146, 3160, 3187, 3256, 3534, 3633
Zero-point energy: 95.3 kcal/mol
Entropy at 298.15 K (vibrations below 60 cm^-1 counted as 60): 478.9 J/(mol K)
Rotational constants (GHz): 2.279, 0.320, 0.312

**C[Si](C)(C)[C@H]1[C@H]2SCCC[C@H]2OC[C@H]1Cl, C11H21ClOSSi**

36
C[Si](C)(C)[C@H]1[C@H]2SCCC[C@H]2OC[C@H]1Cl C11H21ClOSSi
C -0.700 -1.241 2.913
Si 0.210 -1.779 1.378
C -0.894 -2.908 0.376
C 1.768 -2.680 1.892
C 0.780 -0.427 0.163
C -0.311 0.230 -0.698
S -1.572 1.040 0.329
C -2.564 1.761 -0.997
C -1.731 2.677 -1.877
C -0.650 1.899 -2.616
C 0.333 1.184 -1.707
O 1.126 2.156 -1.053
C 2.226 1.562 -0.405
C 1.821 0.570 0.674
Cl 1.289 1.466 2.141
H -1.588 -0.659 2.674
H -1.014 -2.135 3.458
H -0.067 -0.647 3.568
H -0.419 -3.231 -0.552
H -1.827 -2.402 0.125
H -1.148 -3.802 0.948
H 2.335 -3.041 1.032
H 1.520 -3.543 2.511
H 2.421 -2.034 2.481
H 1.352 -1.041 -0.554
H -0.815 -0.559 -1.265
H -3.023 0.965 -1.588
H -3.361 2.307 -0.493
H -2.379 3.165 -2.609
H -1.276 3.454 -1.263
H -0.080 2.564 -3.265
H -1.121 1.146 -3.255
H 0.995 0.566 -2.337
H 2.835 1.016 -1.141
H 2.820 2.368 0.018
H 2.711 0.030 0.994

Frequencies (harmonic, cm-1): 30, 76, 80, 91, 123, 131, 151, 161, 168, 185, 188, 202, 215, 222, 234, 262, 267, 327, 347, 383, 393, 452, 524, 569, 584, 637, 658, 683, 693, 699, 703, 706, 731, 766, 794, 832, 843, 858, 866, 871, 876, 912, 941, 952, 966, 1017, 1037, 1050, 1084, 1111, 1137, 1155, 1186, 1204, 1216, 1221, 1274, 1282, 1286, 1287, 1292, 1294, 1308, 1320, 1331, 1350, 1375, 1380, 1398, 1402, 1419, 1455, 1462, 1463, 1468, 1469, 1473, 1480, 1480, 1489, 1490, 2927, 2938, 2963, 3015, 3022, 3023, 3027, 3028, 3030, 3039, 3082, 3086, 3096, 3105, 3106, 3106, 3107, 3108, 3114, 3122, 3142
Zero-point energy: 191.1 kcal/mol
Entropy at 298.15 K (vibrations below 60 cm^-1 counted as 60): 557.3 J/(mol K)
Rotational constants (GHz): 0.630, 0.360, 0.309

**C[Si](C)(C)[C@H]1[C@H]2SCCC[C@@H]2OC[C@H]1Cl, C11H21ClOSSi**

36
C[Si](C)(C)[C@H]1[C@H]2SCCC[C@@H]2OC[C@H]1Cl C11H21ClOSSi
C -3.519 -0.654 -0.956
Si -2.005 -0.976 0.099
C -2.390 -0.563 1.880
C -1.546 -2.775 -0.072
C -0.704 0.284 -0.480
C 0.587 0.447 0.347
S 1.268 -1.063 1.100
C 2.519 -0.195 2.081
C 3.469 0.637 1.228
C 2.758 1.713 0.408
C 1.690 1.111 -0.478
O 1.101 2.130 -1.273
C 0.391 1.565 -2.360
C -0.419 0.314 -1.975
Cl 0.421 -1.190 -2.519
H -3.345 -0.913 -2.001
H -3.830 0.392 -0.912
H -4.355 -1.262 -0.607
H -2.678 0.484 1.991
H -3.216 -1.176 2.245
H -1.524 -0.750 2.516
H -1.419 -3.051 -1.118
H -0.629 -3.024 0.458
H -2.354 -3.382 0.344
H -1.252 1.225 -0.318
H 0.354 1.106 1.188
H 2.008 0.432 2.814
H 3.062 -0.969 2.623
H 4.012 -0.030 0.556
H 4.206 1.109 1.881
H 3.478 2.244 -0.216
H 2.291 2.450 1.067
H 2.146 0.357 -1.131
H -0.301 2.338 -2.695
H 1.075 1.323 -3.177
H -1.349 0.312 -2.538

Frequencies (harmonic, cm-1): 41, 60, 81, 96, 117, 137, 144, 153, 162, 181, 186, 195, 214, 219, 226, 284, 297, 312, 354, 365, 377, 421, 470, 523, 574, 594, 647, 674, 684, 691, 699, 705, 753, 764, 792, 824, 844, 863, 868, 881, 891, 898, 932, 974, 982, 1044, 1053, 1065, 1085, 1125, 1136, 1156, 1169, 1189, 1222, 1248, 1250, 1277, 1284, 1286, 1289, 1295, 1308, 1319, 1334, 1346, 1357, 1383, 1384, 1407, 1426, 1455, 1460, 1464, 1467, 1468, 1473, 1480, 1487, 1500, 1502, 2964, 3011, 3023, 3024, 3024, 3027, 3030, 3032, 3034, 3036, 3080, 3090, 3094, 3104, 3105, 3106, 3107, 3109, 3112, 3116, 3139
Zero-point energy: 191.2 kcal/mol
Entropy at 298.15 K (vibrations below 60 cm^-1 counted as 60): 562.1 J/(mol K)
Rotational constants (GHz): 0.585, 0.375, 0.302

**C[Si](C)(C)[C@H]1[C@@H]2SCCC[C@H]2OC[C@H]1Cl, C11H21ClOSSi**

36
C[Si](C)(C)[C@H]1[C@@H]2SCCC[C@H]2OC[C@H]1Cl C11H21ClOSSi
C 0.853 -2.231 -1.692
Si -0.690 -1.185 -1.739
C -2.158 -2.187 -1.157
C -1.059 -0.622 -3.486
C -0.510 0.373 -0.644
C 0.308 0.205 0.642
S -0.433 -1.091 1.671
C 0.737 -1.018 3.045
C 0.806 0.370 3.661
C 1.270 1.416 2.655
C 0.374 1.511 1.435
O 0.904 2.558 0.635
C 0.112 2.809 -0.500
C 0.007 1.595 -1.404
Cl 1.630 1.276 -2.124
H 0.715 -3.127 -2.300
H 1.717 -1.690 -2.075
H 1.066 -2.551 -0.671
H -2.376 -2.973 -1.883
H -1.974 -2.659 -0.193
H -3.051 -1.566 -1.065
H -1.239 -1.495 -4.116
H -0.235 -0.058 -3.922
H -1.958 -0.005 -3.525
H -1.535 0.640 -0.343
H 1.328 -0.100 0.389
H 0.390 -1.758 3.766
H 1.720 -1.333 2.687
H 1.497 0.353 4.506
H -0.179 0.635 4.050
H 1.312 2.401 3.121
H 2.280 1.181 2.310
H -0.653 1.771 1.737
H -0.907 3.088 -0.198
H 0.569 3.644 -1.025
H -0.639 1.825 -2.249

Frequencies (harmonic, cm-1): 54, 64, 85, 106, 125, 141, 146, 155, 177, 181, 191, 198, 220, 225, 229, 282, 312, 322, 355, 373, 383, 432, 471, 517, 538, 597, 635, 685, 698, 699, 702, 719, 743, 766, 790, 836, 864, 865, 871, 881, 892, 895, 941, 964, 994, 1027, 1042, 1068, 1077, 1132, 1139, 1144, 1171, 1193, 1216, 1226, 1247, 1265, 1282, 1286, 1286, 1293, 1313, 1320, 1329, 1347, 1352, 1382, 1386, 1408, 1412, 1457, 1463, 1464, 1468, 1470, 1474, 1482, 1487, 1491, 1500, 2959, 2967, 2974, 3025, 3027, 3029, 3033, 3034, 3037, 3040, 3081, 3095, 3095, 3100, 3103, 3108, 3109, 3117, 3122, 3129, 3129
Zero-point energy: 191.2 kcal/mol
Entropy at 298.15 K (vibrations below 60 cm^-1 counted as 60): 557.6 J/(mol K)
Rotational constants (GHz): 0.576, 0.389, 0.276

**CS[C@H](F)CC1CC1, C6H11FS**

19
CS[C@H](F)CC1CC1 C6H11FS
C 1.174 -2.803 1.930
S -0.008 -2.483 0.609
C 0.020 -0.694 0.648
F -0.498 -0.227 1.856
C -0.799 -0.123 -0.488
C -0.748 1.381 -0.509
C -0.924 2.101 -1.813
C 0.429 2.057 -1.154
H 1.280 -3.882 2.007
H 0.804 -2.410 2.873
H 2.142 -2.366 1.693
H 1.053 -0.346 0.611
H -0.406 -0.518 -1.427
H -1.827 -0.475 -0.385
H -1.156 1.865 0.367
H -1.067 1.497 -2.698
H -1.459 3.037 -1.810
H 0.807 2.964 -0.707
H 1.181 1.424 -1.603

Frequencies (harmonic, cm-1): 62, 65, 104, 118, 155, 209, 276, 332, 389, 425, 502, 739, 780, 793, 823, 850, 868, 948, 973, 981, 982, 1025, 1051, 1078, 1110, 1144, 1178, 1204, 1228, 1245, 1283, 1339, 1361, 1382, 1431, 1472, 1476, 1480, 1494, 1520, 3042, 3050, 3063, 3094, 3139, 3142, 3146, 3156, 3181, 3227, 3241
Zero-point energy: 100.6 kcal/mol
Entropy at 298.15 K (vibrations below 60 cm^-1 counted as 60): 407.6 J/(mol K)
Rotational constants (GHz): 4.132, 0.779, 0.744